# Conformers, calculated (isolated molecules, atoms numbered as in the SMILES, hydrogens last, machine-learned potential, ±0.4 kJ/mol)

## Cc1cc2c(c(CCC[C@@H](C[C@@]3(O)SCS[C@@H]3C)NN)n1)C[C@H]2Cl

conformer	shape	relative energy (kJ/mol)
1	C5-C6-C7-C8 -30°; C6-C7-C8-C9 -62°; C7-C8-C9-C10 -62°; C8-C9-C10-C11 104°; C9-C10-C11-C12 -167°	0.00
2	C5-C6-C7-C8 -74°; C6-C7-C8-C9 -67°; C7-C8-C9-C10 170°; C8-C9-C10-C11 68°; C9-C10-C11-C12 -166°	8.13
3	C5-C6-C7-C8 -57°; C6-C7-C8-C9 -61°; C7-C8-C9-C10 174°; C8-C9-C10-C11 -179°; C9-C10-C11-C12 -180°	10.06
4	C5-C6-C7-C8 99°; C6-C7-C8-C9 152°; C7-C8-C9-C10 -103°; C8-C9-C10-C11 60°; C9-C10-C11-C12 -161°; hydrogen bond N19-H···O13 2.14 Å	11.87
5	C5-C6-C7-C8 -124°; C6-C7-C8-C9 53°; C7-C8-C9-C10 51°; C8-C9-C10-C11 56°; C9-C10-C11-C12 173°	14.94

## Cc1cc2c(c(CCC[C@@H](C[C@@]3(O)SCS[C@H]3C)NN)n1)C[C@@H]2Cl

conformer	shape	relative energy (kJ/mol)
1	C5-C6-C7-C8 90°; C6-C7-C8-C9 65°; C7-C8-C9-C10 72°; C8-C9-C10-C11 84°; C9-C10-C11-C12 -171°; hydrogen bond N20-H···N21 2.25 Å	0.00
2	C5-C6-C7-C8 127°; C6-C7-C8-C9 131°; C7-C8-C9-C10 -61°; C8-C9-C10-C11 -175°; C9-C10-C11-C12 -169°; hydrogen bond N19-H···N21 2.15 Å	3.75
3	C5-C6-C7-C8 -128°; C6-C7-C8-C9 51°; C7-C8-C9-C10 52°; C8-C9-C10-C11 67°; C9-C10-C11-C12 -169°	5.56
4	C5-C6-C7-C8 117°; C6-C7-C8-C9 -71°; C7-C8-C9-C10 72°; C8-C9-C10-C11 112°; C9-C10-C11-C12 -76°	10.61
5	C5-C6-C7-C8 113°; C6-C7-C8-C9 180°; C7-C8-C9-C10 -174°; C8-C9-C10-C11 -180°; C9-C10-C11-C12 -170°	12.31